# Acidities of CC(CO)C1OCCCS1, calculated (gas phase, 298.15 K, ±2 kJ/mol)

ion formed,atom,deprotonation enthalpy (kJ/mol)
CC(C[O-])C1OCCCS1,O,1555.8